Geometry of COC(CC(=O)O)(OC)B(O)O, C5H11BO6 (calculated, gas phase, Å, at the energy minimum)

Rotational constants (GHz): 1.147, 0.803, 0.626

23
COC(CC(=O)O)(OC)B(O)O C5H11BO6
H -1.0566 -1.3270 -2.5616
H 1.7823 2.2147 -1.8351
O -0.6531 -0.3235 -0.8585
C 0.9761 1.9601 -1.1534
O 0.5173 -2.2720 1.4019
O -2.7127 1.0168 1.5774
C -1.6913 0.1513 1.5899
C -0.2171 -1.2008 -1.8853
O -1.8374 -0.9969 1.9394
H 0.2310 0.9061 2.0465
B 1.1215 -1.3381 0.6464
H -0.3895 -2.0226 1.6374
H 0.0654 -2.1742 -1.4780
H 0.0587 1.8012 -1.7184
H 0.8369 2.7840 -0.4527
O 2.4220 -1.5091 0.3085
H -3.4907 0.5276 1.8761
H -0.6300 1.7851 0.7810
H 0.6296 -0.7797 -2.4292
H 2.7163 -0.7521 -0.2068
C 0.3442 -0.0175 0.0957
O 1.3767 0.7720 -0.4848
C -0.3997 0.7946 1.1635